Distorted molecules, computed positions (Å) and forces (eV/Å, ±0.009). Atoms in the order of the SMILES, hydrogens last

# COc1ccc(/C=C(/C)CC(=O)O)cc1

Energy above the relaxed shape: 0.329 eV

Positions:
C1 4.533 1.180 -0.998
O2 4.173 -0.147 -0.512
C3 2.845 -0.267 -0.118
C4 2.522 -1.523 0.331
C5 1.247 -1.777 0.773
C6 0.255 -0.782 0.725
C7 -1.096 -1.035 1.242
C8 -2.283 -0.727 0.607
C9 -3.578 -1.002 1.231
C10 -2.343 -0.094 -0.761
C11 -2.674 1.366 -0.742
O12 -2.679 2.087 0.217
O13 -3.035 1.806 -1.967
C14 0.623 0.531 0.264
C15 1.931 0.781 -0.126
H16 4.418 1.935 -0.221
H17 5.552 1.099 -1.286
H18 3.944 1.493 -1.892
H19 3.264 -2.322 0.372
H20 0.977 -2.775 1.107
H21 -1.164 -1.611 2.170
H22 -3.481 -1.514 2.191
H23 -4.161 -0.083 1.392
H24 -4.208 -1.640 0.546
H25 -3.019 -0.595 -1.389
H26 -1.361 -0.137 -1.277
H27 -3.222 2.763 -1.896
H28 -0.103 1.314 0.355
H29 2.175 1.780 -0.438

Forces:
C1 -1.029 -0.674 -0.097
O2 -0.686 1.555 -0.380
C3 1.735 0.631 -0.507
C4 -0.006 -1.027 0.373
C5 -0.981 0.077 -0.056
C6 0.365 1.298 -0.195
C7 -1.603 -0.084 -0.983
C8 2.389 0.029 0.431
C9 -1.606 -0.674 -0.173
C10 1.934 0.538 0.681
C11 -0.789 0.185 -0.049
O12 0.247 0.154 0.271
O13 0.027 0.470 -0.238
C14 -0.092 -2.017 0.927
C15 -0.427 -0.099 -0.160
H16 0.005 -0.106 0.062
H17 0.819 -0.055 -0.135
H18 0.212 -0.433 0.639
H19 -0.081 0.460 -0.171
H20 0.064 0.182 0.063
H21 -0.012 0.264 -0.200
H22 0.001 0.052 -0.149
H23 0.217 -0.143 -0.025
H24 0.520 0.487 0.676
H25 -1.084 -0.658 -0.816
H26 -0.386 -0.152 0.315
H27 0.147 -0.640 0.107
H28 -0.163 0.315 -0.141
H29 0.264 0.066 -0.068

# O=C/C=C(/[SiH3])C1CC1

Energy above the relaxed shape: 1.163 eV

Positions:
O1 0.766 0.969 -2.838
C2 1.640 0.265 -2.235
C3 1.514 -0.321 -0.965
C4 0.525 -0.120 -0.130
Si5 0.841 -0.964 1.606
C6 -0.631 0.585 -0.271
C7 -1.496 1.042 0.868
C8 -1.991 -0.012 0.041
H9 2.587 0.048 -2.797
H10 2.322 -0.863 -0.686
H11 1.148 -0.060 2.654
H12 2.010 -2.016 1.429
H13 -0.437 -1.831 2.003
H14 -0.627 1.282 -1.163
H15 -1.175 0.820 1.882
H16 -1.834 2.091 0.811
H17 -2.818 0.242 -0.726
H18 -2.043 -1.017 0.414

Forces:
O1 2.209 -1.710 1.636
C2 -1.605 2.215 -4.168
C3 -0.450 1.069 -1.124
C4 1.551 -2.795 4.291
Si5 -0.635 -2.746 -1.438
C6 -2.711 3.421 -2.758
C7 0.641 2.205 1.847
C8 -2.589 -0.338 -2.620
H9 -0.466 0.190 0.437
H10 2.322 -1.720 0.923
H11 0.211 0.798 0.756
H12 -1.058 1.147 0.158
H13 1.264 0.986 -0.286
H14 -0.247 -0.954 1.132
H15 0.013 -0.213 -0.109
H16 -0.102 -0.853 -0.209
H17 1.560 -0.549 1.369
H18 0.093 -0.154 0.164

# C[Si](C)(C)[C@@H](C=O)/C=C/c1ccc(F)cc1

Energy above the relaxed shape: 0.647 eV

Positions:
C1 0.435 2.540 1.143
Si2 0.982 0.966 2.027
C3 2.445 0.273 1.253
C4 1.220 1.274 3.848
C5 -0.438 -0.332 1.800
C6 -1.573 0.079 2.689
O7 -2.490 0.791 2.354
C8 -0.813 -0.341 0.355
C9 -0.284 -1.149 -0.583
C10 -0.573 -1.151 -1.994
C11 -1.336 -0.243 -2.617
C12 -1.651 -0.331 -3.963
C13 -1.137 -1.370 -4.681
F14 -1.411 -1.424 -6.020
C15 -0.382 -2.373 -4.152
C16 -0.097 -2.266 -2.729
H17 0.429 2.435 0.101
H18 -0.571 2.861 1.548
H19 1.144 3.351 1.345
H20 3.350 0.993 1.361
H21 2.834 -0.593 1.817
H22 2.306 0.043 0.211
H23 0.334 1.771 4.337
H24 2.033 1.982 4.029
H25 1.430 0.348 4.385
H26 -0.033 -1.292 2.121
H27 -1.490 -0.249 3.710
H28 -1.569 0.384 0.027
H29 0.441 -1.924 -0.228
H30 -1.824 0.618 -2.064
H31 -2.256 0.411 -4.473
H32 0.025 -3.161 -4.716
H33 0.513 -3.042 -2.242

Forces:
C1 -0.490 0.387 2.337
Si2 -1.500 0.849 0.148
C3 3.129 0.449 0.747
C4 -0.693 0.726 0.614
C5 -0.290 0.306 -0.235
C6 0.386 0.148 -0.728
O7 -0.188 0.100 -0.126
C8 -0.238 0.121 -0.694
C9 0.852 -0.409 1.820
C10 1.436 -2.987 0.427
C11 -2.558 3.216 -0.509
C12 -0.165 0.654 0.069
C13 -0.256 -0.436 -1.793
F14 0.079 0.075 0.571
C15 0.659 0.608 3.594
C16 -0.235 0.144 -2.015
H17 -0.361 -0.297 -1.554
H18 0.997 -0.318 -0.668
H19 -0.085 -0.101 0.182
H20 -1.552 -0.801 -0.418
H21 -0.420 -0.040 -0.422
H22 0.047 -0.202 -0.376
H23 0.629 -0.646 -0.577
H24 0.151 -0.203 -0.091
H25 0.034 0.063 0.060
H26 0.019 -0.070 0.079
H27 0.032 -0.323 0.902
H28 0.336 -0.150 0.402
H29 -0.569 0.677 -0.432
H30 0.884 -1.132 -0.550
H31 0.064 -0.112 0.181
H32 0.239 -0.775 -0.691
H33 -0.374 0.480 -0.253